# Reaction energies (calculated, isolated molecules, 298.15 K, ±0.7 kcal/mol)

| reaction | type | heat of reaction (kcal/mol) | ΔG (kcal/mol) |
| --- | --- | --- | --- |
| C=C(COC=CB(O)O)C(=O)O + water (O) → C=C(COCC(O)B(O)O)C(=O)O | addition of water to the C=C bond | -1.8 | 9.2 |
| C=C(COC=CB(O)O)C(=O)O + methanol (CO) → C=C(COC=CB(O)O)C(=O)OC + water (O) | esterification with methanol | -4.8 | -3.6 |
| O=C(NCCl)NCCO + chlorine (ClCl) → O=C(NCCl)NC(Cl)CO + hydrogen chloride (Cl) | chlorination of a saturated carbon | -29.6 | -29.6 |
| O=C(NCCl)NCCO + water (O) → ethanolamine (NCCO) + O=C(O)NCCl | hydrolysis of the C(=O)-N bond | 4.0 | 2.2 |
| CC(=O)c1cccnc1CN + nitric acid (O[N+](=O)[O-]) → CC(=O)c1ccc([N+](=O)[O-])nc1CN + water (O) | nitration of the aromatic ring with nitric acid | -27.5 | -26.5 |
| CC(=O)c1cccnc1CN + methane (C) → ethane (CC) + NCc1ncccc1C=O | exchange of groups with methane | 8.2 | 7.4 |